Computed electron affinities of radicals (gas phase, 298.15 K, ±0.5 kcal/mol)

radical	anion	electron affinity (kcal/mol)
[NH]CC1CC(c2ccccc2)CCC1=O	[NH-]CC1CC(c2ccccc2)CCC1=O	30.5
C=CCC=N[NH]	C=CCC=N[NH-]	33.3
[CH2]C(=O)NC1=CCCC1	[CH2-]C(=O)NC1=CCCC1	40.2
NC[C]1CC(c2ccccc2)CCC1=O	NC[C-]1CC(c2ccccc2)CCC1=O	43.3
COC[C](C)C=O	COC[C-](C)C=O	44.4
NCC1CC(c2ccccc2)C[CH]C1=O	NCC1CC(c2ccccc2)C[CH-]C1=O	45.7
C#CC([CH2])=O	C#CC([CH2-])=O	50.5
[CH2]C(=O)OC(CC=O)c1ccco1	[CH2-]C(=O)OC(CC=O)c1ccco1	50.8
CC(=O)[N]C1=CCCC1	CC(=O)[N-]C1=CCCC1	52.0
COC([NH])c1ccccc1C(N)=O	COC([NH-])c1ccccc1C(N)=O	52.3
CC(=O)OC([CH]C=O)c1ccco1	CC(=O)OC([CH-]C=O)c1ccco1	55.8
CSCSC(=O)[CH]c1ccc(C#N)cc1	CSCSC(=O)[CH-]c1ccc(C#N)cc1	70.0
COC(N)c1ccccc1C([NH])=O	COC(N)c1ccccc1C([NH-])=O	73.2
CC(C)CNS(=O)(=O)[CH]C=O	CC(C)CNS(=O)(=O)[CH-]C=O	74.1
CC(C)C[N]S(=O)(=O)CC=O	CC(C)C[N-]S(=O)(=O)CC=O	77.1
[C]#CC(C)=O	[C-]#CC(C)=O	84.2
CCC1CCCC1OS([O])(=O)=O	CCC1CCCC1OS(=O)(=O)[O-]	110.7